Enthalpies of isomers, computed (gas phase, 298.15 K)

**C7H7Cl (±0.008 eV)**

isomer,ΔH relative to the lowest isomer listed (eV)
Cl[C@@H]1[C@H]2C=CC=C[C@@H]12,0.000
Cl[C@H]1[C@H]2C=CC=C[C@@H]12,0.043

**C7H11BClNO6S (±0.012 eV)**

isomer,ΔH relative to the lowest isomer listed (eV)
COC(=O)OB(O)N1SC[C@@H](C(=O)OC)[C@@H]1Cl,0.000
COC(=O)OB(O)N1SC[C@@H](C(=O)OC)[C@H]1Cl,0.002

**C6H12O2 (±0.016 eV)**

isomer,ΔH relative to the lowest isomer listed (eV)
CC(C)CCOC=O,0.000
CO[C@@H]1CCCCO1,0.650

**C12H14O2 (±0.03 eV)**

isomer,ΔH relative to the lowest isomer listed (eV)
CCC(=O)/C=C(\O)Cc1ccccc1,0.091
O=C(/C=C/Cc1ccccc1)CCO,0.859
C/C(O)=C/C(=O)Cc1ccc(C)cc1,0.000

**C5H12N2O3 (±0.02 eV)**

isomer,ΔH relative to the lowest isomer listed (eV)
CN(C)C[C@@H](O)C[N+](=O)[O-],2.816
NCCCCCO[N+](=O)[O-],3.631
CN(C)[C@@H](CO)C[N+](=O)[O-],3.040
COCNC(=O)NCOC,0.000
COCC[C@@H](CN)[N+](=O)[O-],2.823
NC[C@@H](CCCO)[N+](=O)[O-],2.369

**C13H16N4O4S (±0.014 eV)**

isomer,ΔH relative to the lowest isomer listed (eV)
N#C[C@@H]1[C@@H](OCCO)[C@H](S(N)(=O)=O)C[C@H]1C#Cc1cn[nH]c1,0.036
N#C[C@@H]1[C@@H](OCCO)[C@H](S(N)(=O)=O)C[C@@H]1C#Cc1cn[nH]c1,0.011
N#C[C@@H]1[C@@H](OCCO)[C@@H](S(N)(=O)=O)C[C@@H]1C#Cc1cn[nH]c1,0.000
N#C[C@@H]1[C@@H](OCCO)[C@@H](S(N)(=O)=O)C[C@H]1C#Cc1cn[nH]c1,0.018